## Calculated bond dissociation enthalpies (gas phase, 298.15 K, some bonds left out, from a machine-learned potential, ±0.5 kcal/mol)

### CC(C)(C)c1cscc1CN

bond,radicals formed,bond dissociation enthalpy (kcal/mol)
C-C,[CH3] + C[C](C)c1cscc1CN,77.0
C-C,C[C](C)C + NCc1[c]csc1,99.4
C-C,CC(C)(C)c1[c]csc1 + [CH2]N,94.3
C-N,[CH2]c1cscc1C(C)(C)C + [NH2],73.0
C-H,[CH2]C(C)(C)c1cscc1CN + [H],100.8
C-H,CC(C)(C)c1[c]scc1CN + [H],116.2
C-H,CC(C)(C)c1cs[c]c1CN + [H],117.4
C-H,CC(C)(C)c1cscc1[CH]N + [H],80.9
N-H,CC(C)(C)c1cscc1C[NH] + [H],100.2

### NCC=C(O)CN

bond,radicals formed,bond dissociation enthalpy (kcal/mol)
C-N,[NH2] + [CH2]C=C(O)CN,71.9
C-C,[CH2]N + [CH]=C(O)CN,99.3
C-O,NC[C]=CCN + [OH],114.5
C-C,NCC=[C]O + [CH2]N,95.8
C-N,[CH2]C(O)=CCN + [NH2],73.4
N-H,[NH]CC=C(O)CN + [H],100.2
C-H,N[CH]C=C(O)CN + [H],82.2
C-H,NC[C]=C(O)CN + [H],113.7
O-H,NCC=C([O])CN + [H],87.1
C-H,N[CH]C(O)=CCN + [H],79.9
N-H,[NH]CC(O)=CCN + [H],100.2

### CC(=O)COCC=O

bond,radicals formed,bond dissociation enthalpy (kcal/mol)
C-C,[CH3] + O=[C]COCC=O,84.4
C-C,C[C]=O + [CH2]OCC=O,78.7
C-O,[CH2]C(C)=O + [O]CC=O,78.2
C-O,CC(=O)C[O] + [CH2]C=O,75.3
C-C,[CH2]OCC(C)=O + [CH]=O,78.3
C-H,[CH2]C(=O)COCC=O + [H],95.7
C-H,CC(=O)[CH]OCC=O + [H],83.9
C-H,CC(=O)CO[CH]C=O + [H],81.0
C-H,CC(=O)COC[C]=O + [H],88.7

### CC(=O)NC(C(=O)O)C1CCC1

bond,radicals formed,bond dissociation enthalpy (kcal/mol)
C-C,[CH3] + O=[C]NC(C(=O)O)C1CCC1,88.9
C-N,C[C]=O + [NH]C(C(=O)O)C1CCC1,97.8
C-N,CC([NH])=O + O=C(O)[CH]C1CCC1,89.4
C-C,CC(=O)N[CH]C1CCC1 + O=[C]O,86.1
C-O,CC(=O)NC([C]=O)C1CCC1 + [OH],110.1
C-C,CC(=O)N[CH]C(=O)O + [CH]1CCC1,75.3
C-H,[CH2]C(=O)NC(C(=O)O)C1CCC1 + [H],98.3
N-H,CC(=O)[N]C(C(=O)O)C1CCC1 + [H],108.8
C-H,CC(=O)N[C](C(=O)O)C1CCC1 + [H],90.2
O-H,CC(=O)NC(C([O])=O)C1CCC1 + [H],110.8
C-H,CC(=O)NC([C]1CCC1)C(=O)O + [H],99.2
C-H,CC(=O)NC(C(=O)O)C1[CH]CC1 + [H],100.3
C-H,CC(=O)NC(C(=O)O)C1C[CH]C1 + [H],100.0

### O=C(CS)NC[N+](=O)[O-]

bond,radicals formed,bond dissociation enthalpy (kcal/mol)
C-C,O=[C]NC[N+](=O)[O-] + [CH2]S,84.7
C-S,[CH2]C(=O)NC[N+](=O)[O-] + [SH],71.5
C-N,O=[C]CS + [NH]C[N+](=O)[O-],97.4
C-N,[NH]C(=O)CS + [CH2][N+](=O)[O-],98.6
C-H,O=C([CH]S)NC[N+](=O)[O-] + [H],85.9
S-H,O=C(C[S])NC[N+](=O)[O-] + [H],87.7
N-H,O=C(CS)[N]C[N+](=O)[O-] + [H],111.4
C-H,O=C(CS)N[CH][N+](=O)[O-] + [H],89.1
C-N,[CH2]NC(=O)CS + O=[N+][O-],55.2

### O=C1C=CCC(Cc2ccccc2)C1

bond,radicals formed,bond dissociation enthalpy (kcal/mol)
C-C,O=C1C=CC[CH]C1 + [CH2]c1ccccc1,77.0
C-C,[CH2]C1CC=CC(=O)C1 + [c]1ccccc1,103.7
C-H,O=C1[C]=CCC(Cc2ccccc2)C1 + [H],113.0
C-H,O=C1C=[C]CC(Cc2ccccc2)C1 + [H],108.2
C-H,O=C1C=C[CH]C(Cc2ccccc2)C1 + [H],83.1
C-H,O=C1C=CC[C](Cc2ccccc2)C1 + [H],96.9
C-H,O=C1C=CCC([CH]c2ccccc2)C1 + [H],88.8
C-H,O=C1C=CCC(Cc2[c]cccc2)C1 + [H],112.5
C-H,O=C1C=CCC(Cc2c[c]ccc2)C1 + [H],112.6
C-H,O=C1C=CCC(Cc2cc[c]cc2)C1 + [H],113.0
C-H,O=C1[CH]C(Cc2ccccc2)CC=C1 + [H],93.2

### N#CCC1C=CCCC1[N+](=O)[O-]

bond,radicals formed,bond dissociation enthalpy (kcal/mol)
C-C,[C]#N + [CH2]C1C=CCCC1[N+](=O)[O-],120.7
C-C,[CH2]C#N + O=[N+]([O-])C1[CH]C=CCC1,67.9
C-H,N#C[CH]C1C=CCCC1[N+](=O)[O-] + [H],93.9
C-H,N#CC[C]1C=CCCC1[N+](=O)[O-] + [H],83.5
C-H,N#CCC1[C]=CCCC1[N+](=O)[O-] + [H],110.8
C-H,N#CCC1C=[C]CCC1[N+](=O)[O-] + [H],110.6
C-H,N#CCC1C=C[CH]CC1[N+](=O)[O-] + [H],84.5
C-H,N#CCC1C=CC[CH]C1[N+](=O)[O-] + [H],100.8
C-H,N#CCC1C=CCC[C]1[N+](=O)[O-] + [H],93.7
C-N,N#CCC1[CH]CCC=C1 + O=[N+][O-],61.7

### NC(CC(F)F)N=O

bond,radicals formed,bond dissociation enthalpy (kcal/mol)
C-N,[NH2] + O=N[CH]CC(F)F,60.9
C-C,N[CH]N=O + [CH2]C(F)F,60.7
C-F,NC(C[CH]F)N=O + [F],121.4
C-N,N[CH]CC(F)F + [N]=O,36.6
N-H,[NH]C(CC(F)F)N=O + [H],102.7
C-H,N[C](CC(F)F)N=O + [H],65.5
C-H,NC([CH]C(F)F)N=O + [H],103.0
C-H,NC(C[C](F)F)N=O + [H],102.7